## Calculated bond dissociation enthalpy by substituent (gas phase, 298.15 K, from a machine-learned potential, ±0.5 kcal/mol)

substituent: molecule | product | bond dissociation enthalpy (kcal/mol)
- acetoxy: CCC(Br)OC(C)=O | C[CH]C(Br)OC(C)=O + [H] | 96.8
- methoxymethyl: CCC(Br)COC | C[CH]C(Br)COC + [H] | 96.3
- phenoxy: CCC(Br)Oc1ccccc1 | C[CH]C(Br)Oc1ccccc1 + [H] | 96.7
- chloro: CCC(Cl)Br | C[CH]C(Cl)Br + [H] | 97.3
- mercapto: CCC(S)Br | C[CH]C(S)Br + [H] | 96.1
- propargyl: C#CCC(Br)CC | C#CCC(Br)[CH]C + [H] | 96.2
- H: CCCBr | C[CH]CBr + [H] | 95.6
- 4-aminophenyl: CCC(Br)c1ccc(N)cc1 | C[CH]C(Br)c1ccc(N)cc1 + [H] | 96.9
- 4-pyridyl: CCC(Br)c1ccncc1 | C[CH]C(Br)c1ccncc1 + [H] | 95.7
- chloromethyl: CCC(Br)CCl | C[CH]C(Br)CCl + [H] | 96.5
- silyl: CCC([SiH3])Br | C[CH]C([SiH3])Br + [H] | 94.6
- isopropyl: CCC(Br)C(C)C | C[CH]C(Br)C(C)C + [H] | 95.8
- dimethylphosphino: CCC(Br)P(C)C | C[CH]C(Br)P(C)C + [H] | 95.5
- phenyl: CCC(Br)c1ccccc1 | C[CH]C(Br)c1ccccc1 + [H] | 95.6
- fluoromethyl: CCC(Br)CF | C[CH]C(Br)CF + [H] | 96.8
- 4-fluorophenyl: CCC(Br)c1ccc(F)cc1 | C[CH]C(Br)c1ccc(F)cc1 + [H] | 95.7
- trifluoromethyl: CCC(Br)C(F)(F)F | C[CH]C(Br)C(F)(F)F + [H] | 96.9
- 4-nitrophenyl: CCC(Br)c1ccc([N+](=O)[O-])cc1 | C[CH]C(Br)c1ccc([N+](=O)[O-])cc1 + [H] | 95.8
- methoxycarbonyl: CCC(Br)C(=O)OC | C[CH]C(Br)C(=O)OC + [H] | 95.5
- bromo: CCC(Br)Br | C[CH]C(Br)Br + [H] | 97.1